## Electron affinities of radicals (computed, isolated molecules, 298.15 K, from a machine-learned potential, ±0.6 kcal/mol)

radical: anion | electron affinity (kcal/mol)
- CC(=O)CN[C](Oc1ccccc1)C(=O)O: CC(=O)CN[C-](Oc1ccccc1)C(=O)O | 34.7
- CC(=O)[CH]NC(Oc1ccccc1)C(=O)O: CC(=O)[CH-]NC(Oc1ccccc1)C(=O)O | 48.0
- CC(CO)C[CH]S(C)(=O)=O: CC(CO)C[CH-]S(C)(=O)=O | 53.0
- [CH2]S(=O)(=O)CCC(C)CO: [CH2-]S(=O)(=O)CCC(C)CO | 59.0
- CC(C[O])CCS(C)(=O)=O: CC(C[O-])CCS(C)(=O)=O | 62.0
- [CH2]C(=O)CNC(Oc1ccccc1)C(=O)O: [CH2-]C(=O)CNC(Oc1ccccc1)C(=O)O | 62.3
- [C]#Cc1csc(C=C)n1: [C-]#Cc1csc(C=C)n1 | 75.4
- CC(=O)CNC(Oc1ccccc1)C([O])=O: CC(=O)CNC(Oc1ccccc1)C(=O)[O-] | 94.8